Bonds broken and formed (computed, isolated molecules, 298.15 K, bond dissociation enthalpies in kJ/mol, machine-learned potential, ±2 kJ/mol)

CN(C)NC(Cl)C(=O)O + O (water) -> O=C(O)C(O)Cl + CN(C)N
Broken: C-N in CN(C)NC(Cl)C(=O)O 258.8, O-H in O (water) 496.4
Formed: C-O in O=C(O)C(O)Cl 377.5, N-H in CN(C)N 338.4
ΔH = 755.2 - 715.9 = 39.3 kJ/mol